# Calculated conformers (gas phase, atoms numbered as in the SMILES, hydrogens last, machine-learned potential, ±0.4 kJ/mol)

## CC/C=C/C=C/C=C/c1ccccc1

{"conformer": "1", "shape": "C1-C2-C3-C4 117°; C3-C4-C5-C6 180°; C5-C6-C7-C8 -180°; C7-C8-C9-C10 4°", "delta_e_kj_per_mol": 0.00}
{"conformer": "2", "shape": "C1-C2-C3-C4 0°; C3-C4-C5-C6 -180°; C5-C6-C7-C8 -179°; C7-C8-C9-C10 5°", "delta_e_kj_per_mol": 0.58}
{"conformer": "3", "shape": "C1-C2-C3-C4 120°; C3-C4-C5-C6 -29°; C5-C6-C7-C8 179°; C7-C8-C9-C10 179°", "delta_e_kj_per_mol": 13.20}
{"conformer": "4", "shape": "C1-C2-C3-C4 118°; C3-C4-C5-C6 -180°; C5-C6-C7-C8 27°; C7-C8-C9-C10 11°", "delta_e_kj_per_mol": 13.87}
{"conformer": "5", "shape": "C1-C2-C3-C4 119°; C3-C4-C5-C6 32°; C5-C6-C7-C8 29°; C7-C8-C9-C10 12°", "delta_e_kj_per_mol": 26.62}

## CC/C=C/C=C/C=C\c1ccccc1

{"conformer": "1", "shape": "C1-C2-C3-C4 -121°; C3-C4-C5-C6 180°; C5-C6-C7-C8 -177°; C7-C8-C9-C10 -142°", "delta_e_kj_per_mol": 0.00}
{"conformer": "2", "shape": "C1-C2-C3-C4 2°; C3-C4-C5-C6 -179°; C5-C6-C7-C8 176°; C7-C8-C9-C10 141°", "delta_e_kj_per_mol": 0.52}
{"conformer": "3", "shape": "C1-C2-C3-C4 -117°; C3-C4-C5-C6 -27°; C5-C6-C7-C8 175°; C7-C8-C9-C10 142°", "delta_e_kj_per_mol": 12.72}
{"conformer": "4", "shape": "C1-C2-C3-C4 120°; C3-C4-C5-C6 179°; C5-C6-C7-C8 35°; C7-C8-C9-C10 43°", "delta_e_kj_per_mol": 16.58}
{"conformer": "5", "shape": "C1-C2-C3-C4 -118°; C3-C4-C5-C6 179°; C5-C6-C7-C8 35°; C7-C8-C9-C10 42°", "delta_e_kj_per_mol": 16.65}

## CC/C=C/C=C\C=C/c1ccccc1

{"conformer": "1", "shape": "C1-C2-C3-C4 -119°; C3-C4-C5-C6 179°; C5-C6-C7-C8 173°; C7-C8-C9-C10 144°", "delta_e_kj_per_mol": 0.00}
{"conformer": "2", "shape": "C1-C2-C3-C4 0°; C3-C4-C5-C6 178°; C5-C6-C7-C8 173°; C7-C8-C9-C10 -39°", "delta_e_kj_per_mol": 0.34}
{"conformer": "3", "shape": "C1-C2-C3-C4 -1°; C3-C4-C5-C6 -171°; C5-C6-C7-C8 47°; C7-C8-C9-C10 27°", "delta_e_kj_per_mol": 7.93}
{"conformer": "4", "shape": "C1-C2-C3-C4 113°; C3-C4-C5-C6 171°; C5-C6-C7-C8 -48°; C7-C8-C9-C10 -36°", "delta_e_kj_per_mol": 8.49}
{"conformer": "5", "shape": "C1-C2-C3-C4 119°; C3-C4-C5-C6 -174°; C5-C6-C7-C8 48°; C7-C8-C9-C10 -146°", "delta_e_kj_per_mol": 11.10}

## CC/C=C/C=C\C=C\c1ccccc1

{"conformer": "1", "shape": "C1-C2-C3-C4 120°; C3-C4-C5-C6 -179°; C5-C6-C7-C8 179°; C7-C8-C9-C10 -5°", "delta_e_kj_per_mol": 0.00}
{"conformer": "2", "shape": "C1-C2-C3-C4 0°; C3-C4-C5-C6 -180°; C5-C6-C7-C8 179°; C7-C8-C9-C10 175°", "delta_e_kj_per_mol": 0.24}
{"conformer": "3", "shape": "C1-C2-C3-C4 115°; C3-C4-C5-C6 41°; C5-C6-C7-C8 -173°; C7-C8-C9-C10 -171°", "delta_e_kj_per_mol": 11.82}
{"conformer": "4", "shape": "C1-C2-C3-C4 -121°; C3-C4-C5-C6 40°; C5-C6-C7-C8 -173°; C7-C8-C9-C10 10°", "delta_e_kj_per_mol": 12.55}
{"conformer": "5", "shape": "C1-C2-C3-C4 -1°; C3-C4-C5-C6 -175°; C5-C6-C7-C8 38°; C7-C8-C9-C10 14°", "delta_e_kj_per_mol": 14.05}

## CC(=O)OCC(=O)/C=C/B(O)O

{"conformer": "1", "shape": "C1-C2-O4-C5 173°; C2-O4-C5-C6 -74°; O4-C5-C6-O7 0°; C5-C6-C8-C9 0°; C8-C9-B10-O11 5°", "delta_e_kj_per_mol": 0.00}
{"conformer": "2", "shape": "C1-C2-O4-C5 -180°; C2-O4-C5-C6 -179°; O4-C5-C6-O7 -1°; C5-C6-C8-C9 1°; C8-C9-B10-O11 -178°", "delta_e_kj_per_mol": 9.03}
{"conformer": "3", "shape": "C1-C2-O4-C5 180°; C2-O4-C5-C6 174°; O4-C5-C6-O7 -1°; C5-C6-C8-C9 178°; C8-C9-B10-O11 168°", "delta_e_kj_per_mol": 12.25}

## CC(=O)OCC(=O)/C=C\B(O)O

{"conformer": "1", "shape": "C1-C2-O4-C5 -174°; C2-O4-C5-C6 74°; O4-C5-C6-O7 2°; C5-C6-C8-C9 -178°; C8-C9-B10-O11 -1°; hydrogen bond O11-H···O7 1.73 Å", "delta_e_kj_per_mol": 0.00}
{"conformer": "2", "shape": "C1-C2-O4-C5 -172°; C2-O4-C5-C6 76°; O4-C5-C6-O7 -1°; C5-C6-C8-C9 -177°; C8-C9-B10-O11 93°", "delta_e_kj_per_mol": 30.64}
{"conformer": "3", "shape": "C1-C2-O4-C5 176°; C2-O4-C5-C6 -179°; O4-C5-C6-O7 153°; C5-C6-C8-C9 -27°; C8-C9-B10-O11 132°", "delta_e_kj_per_mol": 33.71}
{"conformer": "4", "shape": "C1-C2-O4-C5 -179°; C2-O4-C5-C6 -101°; O4-C5-C6-O7 -146°; C5-C6-C8-C9 -176°; C8-C9-B10-O11 -100°", "delta_e_kj_per_mol": 36.37}